**Isomers, calculated (gas phase, 298.15 K, ±0.014 eV)**

**C6H12N2**

isomer: relative enthalpy (eV)
CC(C)(C)CC=[N+]=[N-]: 0.001
CC(=[N+]=[N-])C(C)(C)C: 0.000

**C15H22O2**

CC(C)c1ccccc1O[C@@H]1CCCC[C@@H]1O: 0.028
CC(C)c1ccccc1O[C@@H]1CCCC[C@H]1O: 0.000